# Calculated acidities (gas phase, 298.15 K, machine-learned potential, ±0.5 kcal/mol)

## NCN=CC[N+](=O)[O-]

ion formed: atom | deprotonation enthalpy (kcal/mol)
NCN=C[CH-][N+](=O)[O-]: C | 333.6
[NH-]CN=CC[N+](=O)[O-]: N | 382.0

## O=C(O)CC=NCF

O=C(O)[CH-]C=NCF: C | 332.6
O=C([O-])CC=NCF: O | 338.3

## O=C(O)CC=NCS

O=C(O)[CH-]C=NCS: C | 333.7
O=C([O-])CC=NCS: O | 335.8
O=C(O)CC=NC[S-]: S | 337.0

## O=C(O)CN=CCBr

O=C([O-])CN=CCBr: O | 334.9